# Enthalpies of isomers, calculated (isolated molecules, 298.15 K)

## C9H12BrFSi (±0.5 kcal/mol)

{"isomer": "Fc1ccc(CC[C@H]([SiH3])Br)cc1", "delta_h_relative_to_the_lowest_isomer_listed_kcal_per_mol": 0.2}
{"isomer": "Fc1ccc([C@H](Br)CC[SiH3])cc1", "delta_h_relative_to_the_lowest_isomer_listed_kcal_per_mol": 0.0}

## C12H12ClFS (±0.2 kcal/mol)

{"isomer": "C=C[C@H](S/C=C/CCl)c1ccc(F)cc1", "delta_h_relative_to_the_lowest_isomer_listed_kcal_per_mol": 0.2}
{"isomer": "C=C[C@H](S/C=C\\CCl)c1ccc(F)cc1", "delta_h_relative_to_the_lowest_isomer_listed_kcal_per_mol": 0.0}

## C10H8F3NO2 (±0.3 kcal/mol)

{"isomer": "O=C1N[C@H](O)[C@H]1c1ccc(C(F)(F)F)cc1", "delta_h_relative_to_the_lowest_isomer_listed_kcal_per_mol": 0.5}
{"isomer": "O=C1N[C@H](O)[C@@H]1c1ccc(C(F)(F)F)cc1", "delta_h_relative_to_the_lowest_isomer_listed_kcal_per_mol": 0.0}